Electron affinities of radicals, computed (gas phase, 298.15 K, ±0.02 eV)

radical: anion, electron affinity (eV)
CCC1[CH]C(=O)N(F)CC1: CCC1[CH-]C(=O)N(F)CC1, 1.933
CCC1CCN([NH])C(=O)C1: CCC1CCN([NH-])C(=O)C1, 0.850
CCC1[CH]C(=O)N(N)CC1: CCC1[CH-]C(=O)N(N)CC1, 1.591
[CH2]C(=O)ON1CCC(CC)CC1=O: [CH2-]C(=O)ON1CCC(CC)CC1=O, 2.158
CCC1[CH]C(=O)N(OC(C)=O)CC1: CCC1[CH-]C(=O)N(OC(C)=O)CC1, 1.823
CCC1[CH]C(=O)N(SC)CC1: CCC1[CH-]C(=O)N(SC)CC1, 1.714
CCC1[CH]C(=O)N([N+](=O)[O-])CC1: CCC1[CH-]C(=O)N([N+](=O)[O-])CC1, 2.318
CCN1CC[C](C(=O)OC)CC1=O: CCN1CC[C-](C(=O)OC)CC1=O, 1.808
CCN1CCC(C(=O)OC)[CH]C1=O: CCN1CCC(C(=O)OC)[CH-]C1=O, 1.682
CCN1CCC(C(C)(C)C)[CH]C1=O: CCN1CCC(C(C)(C)C)[CH-]C1=O, 1.448
CCN1CC[C](C(N)=O)CC1=O: CCN1CC[C-](C(N)=O)CC1=O, 1.695
CCN1CCC(C([NH])=O)CC1=O: CCN1CCC(C([NH-])=O)CC1=O, 3.227
CCN1CCC(C(N)=O)[CH]C1=O: CCN1CCC(C(N)=O)[CH-]C1=O, 1.915